## Calculated bonds broken and formed (isolated molecules, 298.15 K, bond dissociation enthalpies in kcal/mol, ±0.6 kcal/mol)

COc1ccc(C2CCC=C2CF)cc1 + ammonia (N) → COc1ccc(N)cc1 + FCC1=CCCC1
Broken: C-C in COc1ccc(C2CCC=C2CF)cc1 90.2, N-H in ammonia (N) 107.2
Formed: C-N in COc1ccc(N)cc1 103.2, C-H in FCC1=CCCC1 85.8
ΔH = 197.4 - 189.0 = 8.4 kcal/mol